Electron affinities of radicals, calculated (gas phase, 298.15 K, ±1.8 kJ/mol)

{"radical": "N#C[CH]BCCO", "anion": "N#C[CH-]BCCO", "electron_affinity_kj_per_mol": 304.5}